Vibrations, calculated (isolated molecules, harmonic):

NC[C@@]12COCN[C@H]1[C@@H](/N=C\[C@@H]1O[C@@H](NO)C[C@@H]1Cl)S2, C11H19ClN4O3S

Frequencies (harmonic, cm-1): 24, 33, 52, 64, 75, 97, 116, 129, 152, 166, 189, 201, 231, 259, 274, 287, 307, 319, 329, 347, 357, 396, 416, 446, 456, 487, 504, 522, 562, 572, 598, 644, 692, 700, 750, 784, 807, 836, 864, 871, 880, 896, 906, 913, 943, 957, 969, 970, 1012, 1018, 1030, 1059, 1061, 1077, 1082, 1098, 1115, 1127, 1146, 1156, 1173, 1189, 1217, 1224, 1229, 1237, 1264, 1271, 1282, 1316, 1319, 1328, 1333, 1338, 1351, 1354, 1370, 1376, 1377, 1394, 1402, 1412, 1420, 1425, 1482, 1482, 1502, 1504, 1511, 1520, 1652, 1699, 2988, 3014, 3015, 3024, 3042, 3046, 3060, 3094, 3112, 3137, 3141, 3142, 3143, 3152, 3471, 3496, 3501, 3591, 3832
Zero-point energy: 8.758 eV
Entropy at 298.15 K (vibrations below 60 cm^-1 counted as 60): 599.0 J/(mol K)
Rotational constants (GHz): 0.587, 0.148, 0.135

NC[C@@]12COCS[C@@H]1[C@@H]([N+](=O)[O-])CCCN2, C9H17N3O3S

Frequencies (harmonic, cm-1): 52, 92, 93, 110, 142, 168, 192, 198, 231, 263, 270, 288, 306, 315, 350, 374, 387, 415, 436, 495, 512, 523, 581, 605, 718, 724, 747, 767, 789, 841, 848, 868, 886, 921, 936, 949, 973, 986, 990, 1000, 1038, 1076, 1089, 1111, 1127, 1133, 1150, 1178, 1187, 1216, 1240, 1259, 1278, 1299, 1304, 1311, 1328, 1338, 1344, 1353, 1373, 1386, 1390, 1400, 1408, 1413, 1420, 1484, 1486, 1497, 1502, 1503, 1507, 1522, 1612, 1666, 2976, 3023, 3030, 3040, 3043, 3047, 3050, 3084, 3086, 3096, 3101, 3115, 3137, 3138, 3503, 3515, 3600
Zero-point energy: 7.616 eV
Entropy at 298.15 K (vibrations below 60 cm^-1 counted as 60): 503.1 J/(mol K)
Rotational constants (GHz): 0.643, 0.494, 0.335

NC[C@@]12CSCN[C@@]1(OC(=O)C1NCCCN1)CCC[C@@H]2C=O, C15H26N4O3S

Frequencies (harmonic, cm-1): 20, 34, 46, 65, 78, 90, 108, 119, 144, 153, 187, 204, 226, 239, 242, 251, 259, 285, 312, 325, 334, 339, 348, 370, 375, 394, 404, 424, 456, 464, 483, 523, 539, 562, 576, 606, 649, 684, 693, 730, 760, 783, 791, 813, 814, 823, 834, 840, 870, 873, 884, 898, 909, 920, 941, 955, 967, 985, 992, 1011, 1029, 1040, 1054, 1069, 1090, 1099, 1110, 1130, 1133, 1139, 1145, 1161, 1176, 1201, 1206, 1213, 1217, 1233, 1238, 1271, 1274, 1277, 1290, 1298, 1306, 1325, 1328, 1345, 1350, 1354, 1369, 1378, 1381, 1390, 1392, 1396, 1404, 1406, 1409, 1418, 1462, 1479, 1482, 1491, 1492, 1494, 1503, 1504, 1507, 1513, 1522, 1524, 1661, 1766, 1774, 2927, 2952, 2998, 3003, 3035, 3039, 3041, 3049, 3052, 3064, 3073, 3081, 3086, 3091, 3093, 3095, 3105, 3119, 3122, 3126, 3136, 3496, 3505, 3506, 3533, 3597
Zero-point energy: 11.540 eV
Entropy at 298.15 K (vibrations below 60 cm^-1 counted as 60): 635.2 J/(mol K)
Rotational constants (GHz): 0.363, 0.194, 0.186